Interaction energies of O[C@@H]1COCO1 and CC(N)=O, H···O, calculated (gas phase, molecules kept rigid in the shapes that they have in contact, zero with the same shapes far apart, from a machine-learned potential, ±0.1 kcal/mol)

| distance (Å) | energy (kcal/mol) |
| --- | --- |
| 1.41 | -4.2 |
| 1.61 | -9.5 |
| 1.81 | -10.7 |
| 2.01 | -10.1 |
| 2.21 | -8.9 |
| 2.51 | -6.9 |
| 2.81 | -5.3 |
| 3.31 | -3.4 |
| 3.81 | -2.2 |
| 4.81 | -1.1 |
| 5.81 | -0.6 |
| 7.81 | -0.2 |